# Heats of reaction (calculated, isolated molecules, 298.15 K, from a machine-learned potential, ±3 kJ/mol)

| reaction | type | ΔH (kJ/mol) | ΔG (kJ/mol) | log10 K |
| --- | --- | --- | --- | --- |
| Nc1cccc(C(=O)NCO)c1 + ClCl ⇌ Nc1cc(Cl)cc(C(=O)NCO)c1 + Cl | chlorination of the aromatic ring | -122.2 | -120.2 | 21.0 |
| O=Cc1ccoc1 + ClCl ⇌ O=Cc1coc(Cl)c1 + Cl | chlorination of the aromatic ring | -108.0 | -106.3 | 18.6 |
| FC1CCCCO1 + ClCl ⇌ FC1CCC(Cl)CO1 + Cl | chlorination of a saturated carbon | -118.4 | -116.5 | 20.4 |
| C=CC(CC(C=C)[Si](C)(C)C)OC(C)=O + C=CC=C ⇌ C=CC(CC(C1CC=CCC1)[Si](C)(C)C)OC(C)=O | Diels-Alder reaction with 1,3-butadiene | -148.5 | -81.7 | 14.3 |
| Clc1ccnc(Br)n1 + ClCl ⇌ Clc1cc(Cl)nc(Br)n1 + Cl | chlorination of the aromatic ring | -122.6 | -118.8 | 20.8 |